# Bonds broken and formed, computed (isolated molecules, 298.15 K, bond dissociation enthalpies in kcal/mol, ±0.5 kcal/mol)

ClC1CCCC1Cc1ccccc1 + N → Nc1ccccc1 + CC1CCCC1Cl: ΔH 5.6 kcal/mol
  broken: C-C in ClC1CCCC1Cc1ccccc1 104.1, N-H in N 107.2
  formed: C-N in Nc1ccccc1 103.9, C-H in CC1CCCC1Cl 101.8

FC(F)(F)C1CCCC1Br + ClCl → Cl + FC(F)(F)C1C(Cl)CCC1Br: ΔH -28.1 kcal/mol
  broken: H-C in FC(F)(F)C1CCCC1Br 97.7, Cl-Cl in ClCl 57.8
  formed: H-Cl in Cl 103.0, C-Cl in FC(F)(F)C1C(Cl)CCC1Br 80.6

FC1CCCC1C1CC1 + OO → OC1CCCC1F + OC1CC1: ΔH -50.2 kcal/mol
  broken: C-C in FC1CCCC1C1CC1 95.8, O-O in OO 50.1
  formed: C-O in OC1CCCC1F 93.4, C-O in OC1CC1 102.7